Computed geometry (gas phase, Å, at the energy minimum)

**c1cc2cc(COC3CCCCCC3)ccc2nn1, C16H20N2O**

Rotational constants (GHz): 0.899, 0.168, 0.149

39
C16H20N2O
C -3.7846 -1.1213 -1.8577
C 3.6933 0.5107 2.4190
H 1.8234 1.8305 0.0883
H 0.9667 1.0342 2.8941
C 0.5127 -1.3210 -1.5376
N -5.8112 -0.0226 -1.9106
H -5.7887 2.0218 -1.7117
C -3.7867 1.2522 -1.6270
H 4.1991 -1.1590 1.1892
H 3.3587 2.5067 1.7025
H 3.1078 2.3044 3.4220
C -3.1100 -2.3663 -1.9230
H 0.0184 -0.4759 0.7254
C -3.0393 0.0654 -1.6826
H 0.9926 2.7170 2.4320
C 1.0062 -0.0963 0.4386
C 1.4292 1.7443 2.2020
O 1.1259 -0.1826 -0.9881
H -1.0534 0.9056 -1.4453
C 2.0658 -0.9563 1.1206
H 1.7335 -1.1808 2.1376
N -5.1434 -1.1378 -1.9657
C -1.7490 -2.4031 -1.8093
C 1.0793 1.3902 0.7558
C -0.9912 -1.2129 -1.6324
H 4.7591 0.7272 2.5170
C 2.9340 1.8328 2.4525
H -1.2289 -3.3523 -1.8463
H 0.1212 1.8338 0.4803
H 3.6631 0.2248 0.2676
C -1.6279 -0.0022 -1.5751
C 3.4678 -0.3496 1.1770
C -5.1481 1.1529 -1.7450
H 3.4192 -0.0832 3.2964
H 2.0944 -1.9153 0.6001
H 0.7676 -2.2248 -0.9729
H -3.3034 2.2107 -1.4948
H -3.7024 -3.2603 -2.0538
H 0.9293 -1.4418 -2.5392

**CC(=O)N[C@@H]1C[C@@H]1C(=O)O, C6H9NO3**

Rotational constants (GHz): 2.371, 0.789, 0.695

19
C6H9NO3
H -0.6410 -0.6220 1.7877
H 3.6193 -0.6664 -1.0441
H 0.8462 1.9973 1.0620
C 1.4314 -0.1278 1.1642
H 0.7251 1.2747 2.7439
H -3.3899 0.2365 -1.6997
H -2.6864 -1.2919 -2.2091
O 1.8557 0.7511 -1.0115
C -2.4582 -0.3195 -1.7813
H -1.7782 0.2193 -2.4372
H -0.2715 0.6449 -0.8651
C -1.9017 -0.5253 -0.3949
O -2.4544 -1.2331 0.4281
O 3.2183 -0.8169 -0.1786
N -0.7566 0.1628 -0.1269
H 1.8474 -0.8228 1.8750
C 2.1586 0.0053 -0.1063
C 0.7244 1.1176 1.6770
C -0.0884 0.0162 1.1168

**CC(=O)N[C@@H]1C[C@H]1C(=O)O, C6H9NO3**

Rotational constants (GHz): 2.676, 0.749, 0.651

19
C6H9NO3
H 0.7556 -0.0264 -1.9670
C -0.2178 2.3156 -2.2644
H -0.1644 1.6706 -3.1390
H -1.2363 -0.9573 3.8874
C -0.0706 1.5622 -0.9662
H 1.5324 -0.0877 0.7067
O -0.3565 2.0469 0.1102
C 0.7346 -0.4695 0.0841
H 0.1543 -2.3722 -0.8719
C -0.4128 -1.0945 0.8421
O 0.7782 -1.2965 2.8915
H 0.5756 3.0586 -2.3240
H -1.1683 2.8408 -2.2551
H 1.2411 -2.5436 0.6004
O -1.4361 -0.9420 2.9430
H -1.4030 -0.9240 0.4538
C -0.2644 -1.1272 2.3090
C 0.5460 -1.9413 0.0367
N 0.4124 0.2874 -1.0774

**NC(=O)CNC(=O)CC(N)=O, C5H9N3O3**

Rotational constants (GHz): 2.516, 0.545, 0.477

20
C5H9N3O3
O 0.5322 -1.8120 -1.8175
H -1.2869 -3.0708 -2.9384
C 0.9482 1.8347 -0.1029
H -2.1163 -1.4767 0.0954
H 1.4152 1.9246 3.2104
H -0.5725 -2.0332 0.7231
H 0.9850 -0.1643 -0.8965
N -1.5402 -2.6555 -2.0604
H -2.4709 -2.7680 -1.7102
N 0.4853 0.4738 -0.2910
H 0.0085 1.5277 2.2394
C -0.5997 -1.9607 -1.3840
C -0.6513 0.0284 0.2594
H 0.0861 2.5021 -0.1275
H 1.6274 2.0860 -0.9102
C -1.0404 -1.4117 -0.0437
C 1.7048 2.0497 1.2062
O -1.3522 0.6985 1.0120
O 2.8617 2.4255 1.2195
N 0.9760 1.8020 2.3171